**Computed electron affinities of radicals (gas phase, 298.15 K, from a machine-learned potential, ±3 kJ/mol)**

{"radical": "[CH2]C(=O)NCNc1cccc([N+](=O)[O-])c1", "anion": "[CH2-]C(=O)NCNc1cccc([N+](=O)[O-])c1", "electron_affinity_kj_per_mol": 208.2}
{"radical": "CC(=O)[N]CNc1cccc([N+](=O)[O-])c1", "anion": "CC(=O)[N-]CNc1cccc([N+](=O)[O-])c1", "electron_affinity_kj_per_mol": 329.0}
{"radical": "CC(=O)NC[N]c1cccc([N+](=O)[O-])c1", "anion": "CC(=O)NC[N-]c1cccc([N+](=O)[O-])c1", "electron_affinity_kj_per_mol": 251.2}
{"radical": "[CH2]C(=O)Oc1cccc(C=CCCN)c1", "anion": "[CH2-]C(=O)Oc1cccc(C=CCCN)c1", "electron_affinity_kj_per_mol": 235.8}
{"radical": "CC(=O)Oc1cccc(C=CCC[NH])c1", "anion": "CC(=O)Oc1cccc(C=CCC[NH-])c1", "electron_affinity_kj_per_mol": 103.2}